## Calculated bonds broken and formed (gas phase, 298.15 K, bond dissociation enthalpies in kJ/mol, from a machine-learned potential, ±2 kJ/mol)

COCOC(=O)CCO + C → CC + O=C(CCO)OCO; broken C-O in COCOC(=O)CCO 347, C-H in C 438; formed C-C in CC 377, O-H in O=C(CCO)OCO 440; ΔH 785 - 817 = -32 kJ/mol